Enthalpies of isomers (calculated, gas phase, 298.15 K, ±0.9 kJ/mol)

C10H17ClO:

isomer: ΔH relative to the lowest isomer listed (kJ/mol)
- C=C[C@@H](Cl)OC/C=C/C(C)(C)C: 0.0
- C=C[C@@H](Cl)OC/C=C\C(C)(C)C: 17.6

C2H3BrS:

- CC(=S)Br: 0.0
- S/C=C\Br: 16.6
- S=CCBr: 25.3
- Br[C@@H]1CS1: 27.6